# Calculated bond dissociation enthalpies (gas phase, 298.15 K, some bonds left out, machine-learned potential, ±0.6 kcal/mol)

## C[Si](C)(C)C1C(=O)NC(=O)C1CC(=O)O

bond  radicals formed                                             bond dissociation enthalpy (kcal/mol)
C-C   C[Si](C)(C)C1[CH]C(=O)NC1=O + [CH2]C(=O)O                   78.3
C-Si  C[Si](C)C + O=C(O)CC1[CH]C(=O)NC1=O                         88.8
C-H   C[Si](C)(C)C1[C](CC(=O)O)C(=O)NC1=O + hydrogen atom, [H]    89.0
C-H   C[Si](C)(C)[C]1C(=O)NC(=O)C1CC(=O)O + hydrogen atom, [H]    92.4
C-Si  methyl radical, [CH3] + C[Si](C)C1C(=O)NC(=O)C1CC(=O)O      93.1
C-C   [CH2]C1C(=O)NC(=O)C1[Si](C)(C)C + O=[C]O                    94.1
C-H   C[Si](C)(C)C1C(=O)NC(=O)C1[CH]C(=O)O + hydrogen atom, [H]   96.1
C-H   [CH2][Si](C)(C)C1C(=O)NC(=O)C1CC(=O)O + hydrogen atom, [H]  101.2
C-O   C[Si](C)(C)C1C(=O)NC(=O)C1C[C]=O + hydroxyl radical, [OH]   110.5
O-H   C[Si](C)(C)C1C(=O)NC(=O)C1CC([O])=O + hydrogen atom, [H]    110.8
N-H   C[Si](C)(C)C1C(=O)[N]C(=O)C1CC(=O)O + hydrogen atom, [H]    121.8

## Cc1ccc(C2C(=O)NC(=O)C2S)cc1

bond  radicals formed                                       bond dissociation enthalpy (kcal/mol)
C-S   Cc1ccc(C2[CH]C(=O)NC2=O)cc1 + sulfanyl radical, [SH]  67.7
C-H   Cc1ccc([C]2C(=O)NC(=O)C2S)cc1 + hydrogen atom, [H]    79.9
C-H   Cc1ccc(C2[C](S)C(=O)NC2=O)cc1 + hydrogen atom, [H]    82.3
S-H   Cc1ccc(C2C(=O)NC(=O)C2[S])cc1 + hydrogen atom, [H]    88.9
C-H   [CH2]c1ccc(C2C(=O)NC(=O)C2S)cc1 + hydrogen atom, [H]  89.7
C-C   Cc1cc[c]cc1 + O=C1[CH]C(S)C(=O)N1                     97.4
C-C   methyl radical, [CH3] + O=C1NC(=O)C(c2cc[c]cc2)C1S    103.8
C-H   Cc1c[c]c(C2C(=O)NC(=O)C2S)cc1 + hydrogen atom, [H]    111.9
C-H   Cc1[c]cc(C2C(=O)NC(=O)C2S)cc1 + hydrogen atom, [H]    112.9

## N#CC1C(=O)NC(=O)C1C1CCC1

bond  radicals formed                                   bond dissociation enthalpy (kcal/mol)
C-H   N#C[C]1C(=O)NC(=O)C1C1CCC1 + hydrogen atom, [H]   87.3
C-C   N#CC1[CH]C(=O)NC1=O + [CH]1CCC1                   88.7
C-H   N#CC1[C](C2CCC2)C(=O)NC1=O + hydrogen atom, [H]   91.3
C-H   N#CC1C(=O)NC(=O)C1[C]1CCC1 + hydrogen atom, [H]   98.7
C-H   N#CC1C(=O)NC(=O)C1C1C[CH]C1 + hydrogen atom, [H]  99.8
C-H   N#CC1C(=O)NC(=O)C1C1[CH]CC1 + hydrogen atom, [H]  100.2
C-C   [C]#N + O=C1[CH]C(C2CCC2)C(=O)N1                  109.7
N-H   N#CC1C(=O)[N]C(=O)C1C1CCC1 + hydrogen atom, [H]   123.1

## N#CC1C(=O)NC(=O)C1c1ccccc1

bond  radicals formed                                    bond dissociation enthalpy (kcal/mol)
C-H   N#CC1[C](c2ccccc2)C(=O)NC1=O + hydrogen atom, [H]  82.2
C-H   N#C[C]1C(=O)NC(=O)C1c1ccccc1 + hydrogen atom, [H]  87.9
C-C   N#CC1[CH]C(=O)NC1=O + phenyl radical, [c]1ccccc1   98.8
C-C   [C]#N + O=C1[CH]C(c2ccccc2)C(=O)N1                 109.3
C-H   N#CC1C(=O)NC(=O)C1c1[c]cccc1 + hydrogen atom, [H]  112.2
C-H   N#CC1C(=O)NC(=O)C1c1c[c]ccc1 + hydrogen atom, [H]  113.1
C-H   N#CC1C(=O)NC(=O)C1c1cc[c]cc1 + hydrogen atom, [H]  113.2
N-H   N#CC1C(=O)[N]C(=O)C1c1ccccc1 + hydrogen atom, [H]  122.8

## N#CCC1C(=O)NC(=O)C1O

bond  radicals formed                                bond dissociation enthalpy (kcal/mol)
C-C   [CH2]C#N + O=C1[CH]C(O)C(=O)N1                 79.4
C-H   N#CCC1[C](O)C(=O)NC1=O + hydrogen atom, [H]    85.2
C-O   N#CCC1[CH]C(=O)NC1=O + hydroxyl radical, [OH]  90.1
C-H   N#C[CH]C1C(=O)NC(=O)C1O + hydrogen atom, [H]   94.6
C-H   N#CC[C]1C(=O)NC(=O)C1O + hydrogen atom, [H]    95.1
O-H   N#CCC1C(=O)NC(=O)C1[O] + hydrogen atom, [H]    109.4
C-C   [C]#N + [CH2]C1C(=O)NC(=O)C1O                  119.9

## N#CCC1C(=O)NC(=O)C1S

bond  radicals formed                                bond dissociation enthalpy (kcal/mol)
C-S   N#CCC1[CH]C(=O)NC1=O + sulfanyl radical, [SH]  68.4
C-C   [CH2]C#N + O=C1[CH]C(S)C(=O)N1                 77.0
C-H   N#CCC1[C](S)C(=O)NC1=O + hydrogen atom, [H]    83.5
S-H   N#CCC1C(=O)NC(=O)C1[S] + hydrogen atom, [H]    88.8
C-H   N#CC[C]1C(=O)NC(=O)C1S + hydrogen atom, [H]    92.9
C-H   N#C[CH]C1C(=O)NC(=O)C1S + hydrogen atom, [H]   94.3
C-C   [C]#N + [CH2]C1C(=O)NC(=O)C1S                  119.6

## N#Cc1ccc(C2C(=O)NC(=O)C2Br)cc1

bond  radicals formed                                        bond dissociation enthalpy (kcal/mol)
C-Br  N#Cc1ccc(C2[CH]C(=O)NC2=O)cc1 + bromine atom, [Br]     60.9
C-H   N#Cc1ccc([C]2C(=O)NC(=O)C2Br)cc1 + hydrogen atom, [H]  80.2
C-H   N#Cc1ccc(C2[C](Br)C(=O)NC2=O)cc1 + hydrogen atom, [H]  90.3
C-C   N#Cc1cc[c]cc1 + O=C1[CH]C(Br)C(=O)N1                   95.6
C-H   N#Cc1c[c]c(C2C(=O)NC(=O)C2Br)cc1 + hydrogen atom, [H]  114.0
C-H   N#Cc1[c]cc(C2C(=O)NC(=O)C2Br)cc1 + hydrogen atom, [H]  114.8
N-H   N#Cc1ccc(C2C(=O)[N]C(=O)C2Br)cc1 + hydrogen atom, [H]  122.5
C-C   [C]#N + O=C1NC(=O)C(c2cc[c]cc2)C1Br                    133.2

## N#Cc1ccc(C2C(=O)NC(=O)C2CO)cc1

bond  radicals formed                                             bond dissociation enthalpy (kcal/mol)
C-H   N#Cc1ccc([C]2C(=O)NC(=O)C2CO)cc1 + hydrogen atom, [H]       83.6
C-C   N#Cc1ccc(C2[CH]C(=O)NC2=O)cc1 + [CH2]O                      83.8
C-H   N#Cc1ccc(C2[C](CO)C(=O)NC2=O)cc1 + hydrogen atom, [H]       93.8
C-H   N#Cc1ccc(C2C(=O)NC(=O)C2[CH]O)cc1 + hydrogen atom, [H]      94.8
C-O   [CH2]C1C(=O)NC(=O)C1c1ccc(C#N)cc1 + hydroxyl radical, [OH]  96.6
C-C   N#Cc1cc[c]cc1 + O=C1[CH]C(CO)C(=O)N1                        97.1
O-H   N#Cc1ccc(C2C(=O)NC(=O)C2C[O])cc1 + hydrogen atom, [H]       107.0
C-H   N#Cc1c[c]c(C2C(=O)NC(=O)C2CO)cc1 + hydrogen atom, [H]       113.2
C-H   N#Cc1[c]cc(C2C(=O)NC(=O)C2CO)cc1 + hydrogen atom, [H]       114.7
N-H   N#Cc1ccc(C2C(=O)[N]C(=O)C2CO)cc1 + hydrogen atom, [H]       122.0
C-C   [C]#N + O=C1NC(=O)C(c2cc[c]cc2)C1CO                         133.5